Isomers, computed (gas phase, 298.15 K)

C17H28N2O3 (±0.9 kcal/mol)

{"isomer": "O=C(O[C@H]1CC[C@H]2CCCC[C@@]23NCC[C@H]3O1)[C@H]1CCCN1", "delta_h_relative_to_the_lowest_isomer_listed_kcal_per_mol": 0.0}
{"isomer": "O=C(N[C@H]1CCC[C@H]2OCC[C@H]2CC1)N1C[C@H]2CCO[C@H]2C1", "delta_h_relative_to_the_lowest_isomer_listed_kcal_per_mol": 1.9}
{"isomer": "CCC(C)(C)[C@]1(C(=O)O)CC[C@@H](CCCc2ccno2)CN1", "delta_h_relative_to_the_lowest_isomer_listed_kcal_per_mol": 14.9}
{"isomer": "CNC[C@H]1CC[C@H](OCc2ccccc2CO)[C@H](N)[C@@H]1CO", "delta_h_relative_to_the_lowest_isomer_listed_kcal_per_mol": 16.7}
{"isomer": "COC(=O)[C@H]1N[C@H]2CCC[C@H](C)[C@H]2[C@@H]1O[C@@H]1C[C@H]2CN[C@H]2C1", "delta_h_relative_to_the_lowest_isomer_listed_kcal_per_mol": 22.1}
{"isomer": "C[C@H]([C@H]1CC[C@@H](C(N)=O)CNC1)[C@]1(C=O)C[C@@H]2OCCC[C@@H]21", "delta_h_relative_to_the_lowest_isomer_listed_kcal_per_mol": 23.3}
{"isomer": "CN(C)[C@]12CCCO[C@H]1[C@@](C=O)(C(=O)[C@@H]1CC[C@@H](N)CC1)C2", "delta_h_relative_to_the_lowest_isomer_listed_kcal_per_mol": 36.3}
{"isomer": "CCCO[C@]12CCC[C@H](/C=N\\[C@@H]3CN[C@H](C(C)=O)OC3)[C@H]1C2", "delta_h_relative_to_the_lowest_isomer_listed_kcal_per_mol": 54.6}

C10H14N2 (±0.2 kcal/mol)

{"isomer": "CN(C)[C@H]1C[C@H]1c1ccncc1", "delta_h_relative_to_the_lowest_isomer_listed_kcal_per_mol": 0.0}
{"isomer": "CN(C)[C@H]1C[C@@H]1c1ccncc1", "delta_h_relative_to_the_lowest_isomer_listed_kcal_per_mol": 0.6}

C6H7ClO (±0.18 kcal/mol)

{"isomer": "C=C(/C=C/C=O)CCl", "delta_h_relative_to_the_lowest_isomer_listed_kcal_per_mol": 0.0}
{"isomer": "C=C(/C=C\\C=O)CCl", "delta_h_relative_to_the_lowest_isomer_listed_kcal_per_mol": 4.5}

C11H15N (±0.5 kcal/mol)

{"isomer": "C=C(C)CCCc1ccncc1", "delta_h_relative_to_the_lowest_isomer_listed_kcal_per_mol": 0.0}
{"isomer": "c1cc(CCC2CCC2)ccn1", "delta_h_relative_to_the_lowest_isomer_listed_kcal_per_mol": 7.3}